**Bonds broken and formed (calculated, isolated molecules, 298.15 K, bond dissociation enthalpies in kJ/mol, machine-learned potential, ±2 kJ/mol)**

[N-]=[N+]=CCCCBr + CCl -> CCCCBr + [N-]=[N+]=CCl: ΔH 29 kJ/mol
  broken: C-C in [N-]=[N+]=CCCCBr 362, C-Cl in CCl 350
  formed: C-C in CCCCBr 376, C-Cl in [N-]=[N+]=CCl 307